Geometry of Cc1ccc(-c2nccc(CO)n2)cc1, C12H12N2O, calculated (isolated molecules, Å, at the energy minimum)

Rotational constants (GHz): 1.356, 0.325, 0.263

27
Cc1ccc(-c2nccc(CO)n2)cc1
C 2.784 -0.662 -3.853
C 1.828 -0.556 -2.700
C 0.602 -1.222 -2.723
C -0.298 -1.105 -1.674
C 0.011 -0.316 -0.565
C -0.948 -0.197 0.553
N -2.101 -0.861 0.452
C -2.953 -0.740 1.472
C -2.682 0.029 2.588
C -1.454 0.685 2.601
C -1.027 1.561 3.752
O 0.243 2.117 3.554
N -0.595 0.573 1.597
C 1.237 0.349 -0.531
C 2.131 0.227 -1.587
H 3.812 -0.520 -3.527
H 2.566 0.099 -4.604
H 2.707 -1.634 -4.337
H 0.351 -1.843 -3.574
H -1.244 -1.625 -1.699
H -3.885 -1.283 1.382
H -3.383 0.118 3.404
H -1.037 0.962 4.667
H -1.769 2.355 3.875
H 0.538 1.786 2.695
H 1.488 0.957 0.325
H 3.080 0.746 -1.543